**Computed reaction enthalpies from bond strengths (isolated molecules, 298.15 K, bond dissociation enthalpies in kJ/mol, ±2 kJ/mol)**

CC(=O)Nc1ccc(S(C)(=O)=O)s1 + water, O -> methanol, CO + CS(=O)(=O)c1ccc(NC=O)s1
Broken: C-C in CC(=O)Nc1ccc(S(C)(=O)=O)s1 381, O-H in water, O 496
Formed: C-O in methanol, CO 384, C-H in CS(=O)(=O)c1ccc(NC=O)s1 402
ΔH = 877 - 786 = 91 kJ/mol